Enthalpies of isomers of C9H19N3O3, calculated (gas phase, 298.15 K, from a machine-learned potential, ±0.2 kcal/mol)

| isomer | ΔH relative to the lowest isomer listed (kcal/mol) |
| --- | --- |
| C[C@H]1C[C@@H](NNC(N)=O)C[C@@H]1CC(O)O | 0.0 |
| C[C@H]1C[C@H](NNC(N)=O)C[C@@H]1CC(O)O | 1.7 |
| C[C@H]1C[C@H](NNC(N)=O)C[C@H]1CC(O)O | 2.0 |
| C[C@H]1C[C@@H](NNC(N)=O)C[C@H]1CC(O)O | 3.8 |